Bonds broken and formed (computed, gas phase, 298.15 K, bond dissociation enthalpies in kJ/mol, machine-learned potential, ±2 kJ/mol)

C#CCC1CC1C=CO + Cl → C#CCl + CC1CC1C=CO: ΔH 78.8 kJ/mol
  broken: C-C in C#CCC1CC1C=CO 516.2, Cl-H in Cl 431.1
  formed: C-Cl in C#CCl 458.6, C-H in CC1CC1C=CO 409.9